**Computed isomers (gas phase, 298.15 K)**

C3H2ClF3 (±0.007 eV):

| isomer | ΔH relative to the lowest isomer listed (eV) |
| --- | --- |
| FC(F)(F)/C=C\Cl | 0.139 |
| FC(F)(F)/C=C/Cl | 0.000 |

C10H19N5O2 (±0.03 eV):

| isomer | ΔH relative to the lowest isomer listed (eV) |
| --- | --- |
| CC(=O)[C@]1(C(=O)[C@@H]2N[C@H]2NN)CC[C@@H](NN)C1 | 2.267 |
| COc1nnc([C@](/C=N/O)(CN)C(C)C)n1C | 1.767 |
| N[C@H](OCCOC1CCCCC1)c1nnn[nH]1 | 0.937 |
| C=Cn1nc([C@H](N)OC(C)C)nc1C[C@H](N)O | 0.000 |